# Heats of reaction, calculated (isolated molecules, 298.15 K, from a machine-learned potential, ±0.03 eV)

reaction	type	heat of reaction (eV)
CP(C)CN=C=S + chlorine, ClCl -> CP(CCl)CN=C=S + hydrogen chloride, Cl	chlorination of a saturated carbon	-1.102
CP(C)CN=C=S + chlorine, ClCl -> CP(C)C(Cl)N=C=S + hydrogen chloride, Cl	chlorination of a saturated carbon	-1.133
C=NOC(=O)CC(F)F + chlorine, ClCl -> C=NOC(=O)CC(F)(F)Cl + hydrogen chloride, Cl	chlorination of a saturated carbon	-1.185
C=NOC(=O)CC(F)F + chlorine, ClCl -> C=NOC(=O)C(Cl)C(F)F + hydrogen chloride, Cl	chlorination of a saturated carbon	-0.973
C=NOC(=O)CC(F)F + hydrogen, [H][H] -> CNOC(=O)CC(F)F	hydrogenation of the C=N bond	-0.959
C=NOC(=O)CC(F)F + methane, C -> C=NOC(=O)CC + FCF	exchange of groups with methane	0.289
C=NOC(=O)CC(F)F + methane, C -> C=NOC(C)=O + CC(F)F	exchange of groups with methane	-0.035
C#CC(C)(C)CC(=O)O + chlorine, ClCl -> C#CC(C)(CCl)CC(=O)O + hydrogen chloride, Cl	chlorination of a saturated carbon	-1.230
C#CC(C)(C)CC(=O)O + chlorine, ClCl -> C#CC(C)(C)C(Cl)C(=O)O + hydrogen chloride, Cl	chlorination of a saturated carbon	-1.074
C#CC(C)(C)CC(=O)O + methanol, CO -> C#CC(C)(C)CC(=O)OC + water, O	esterification with methanol	-0.212
C#CC(C)(C)CC(=O)O + methylamine, CN -> C#CC(C)(C)CC(=O)NC + water, O	condensation of the acid with methylamine	-0.342
C#CC(C)(C)CC(=O)O + hydrogen, [H][H] -> C=CC(C)(C)CC(=O)O	hydrogenation of the C#C bond to C=C	-1.748
C#CC(C)(C)CC(=O)O -> tert-butylacetylene, C#CC(C)(C)C + carbon dioxide, O=C=O	loss of carbon dioxide	-0.362
C#CC(C)(C)CC(=O)O + methane, C -> C#CC(C)(C)CC + formic acid, O=CO	exchange of groups with methane	0.366
C#CC(C)(C)CC(=O)O + methane, C -> propyne, C#CC + CC(C)CC(=O)O	exchange of groups with methane	0.089